Conformers, computed (gas phase, atoms numbered as in the SMILES, hydrogens last, ±0.4 kJ/mol):

CSC/C(O)=C/CN:

{"conformer": "1", "shape": "C1-S2-C3-C4 -81°; S2-C3-C4-O5 70°; C3-C4-O5-H14 -168°; C4-C6-C7-N8 -36°; C6-C7-N8-H18 -69°; hydrogen bond O5-H···N8 1.84 Å", "delta_e_kj_per_mol": 0.00}
{"conformer": "2", "shape": "C1-S2-C3-C4 79°; S2-C3-C4-O5 -71°; C3-C4-O5-H14 -170°; C4-C6-C7-N8 -36°; C6-C7-N8-H18 -70°; hydrogen bond O5-H···N8 1.83 Å", "delta_e_kj_per_mol": 0.82}
{"conformer": "3", "shape": "C1-S2-C3-C4 -66°; S2-C3-C4-O5 -69°; C3-C4-O5-H14 -169°; C4-C6-C7-N8 -37°; C6-C7-N8-H18 -68°; hydrogen bond O5-H···N8 1.85 Å", "delta_e_kj_per_mol": 1.12}
{"conformer": "4", "shape": "C1-S2-C3-C4 169°; S2-C3-C4-O5 -79°; C3-C4-O5-H14 166°; C4-C6-C7-N8 36°; C6-C7-N8-H18 -173°; hydrogen bond O5-H···N8 1.85 Å", "delta_e_kj_per_mol": 6.27}
{"conformer": "5", "shape": "C1-S2-C3-C4 -61°; S2-C3-C4-O5 -49°; C3-C4-O5-H14 21°; C4-C6-C7-N8 126°; C6-C7-N8-H18 -67°", "delta_e_kj_per_mol": 10.64}

N#CCBCF:

{"conformer": "1", "shape": "C2-C3-B4-C5 180°; C3-B4-C5-F6 0°", "delta_e_kj_per_mol": 0.00}
{"conformer": "2", "shape": "C2-C3-B4-C5 0°; C3-B4-C5-F6 180°", "delta_e_kj_per_mol": 2.30}
{"conformer": "3", "shape": "C2-C3-B4-C5 0°; C3-B4-C5-F6 0°", "delta_e_kj_per_mol": 10.92}

COC(=O)c1ccccc1C(=O)N[C@H](N)c1nnno1:

{"conformer": "1", "shape": "C1-O2-C3-O4 4°; O2-C3-C5-C6 -54°; C9-C10-C11-O12 38°; C10-C11-N13-C14 -165°; C11-N13-C14-N15 -175°; hydrogen bond N13-H···O4 1.85 Å", "delta_e_kj_per_mol": 0.00}
{"conformer": "2", "shape": "C1-O2-C3-O4 -7°; O2-C3-C5-C6 143°; C9-C10-C11-O12 121°; C10-C11-N13-C14 -178°; C11-N13-C14-N15 -74°", "delta_e_kj_per_mol": 0.21}
{"conformer": "3", "shape": "C1-O2-C3-O4 -1°; O2-C3-C5-C6 -40°; C9-C10-C11-O12 28°; C10-C11-N13-C14 178°; C11-N13-C14-N15 -72°; hydrogen bond N13-H···O4 1.82 Å", "delta_e_kj_per_mol": 0.51}
{"conformer": "4", "shape": "C1-O2-C3-O4 0°; O2-C3-C5-C6 -43°; C9-C10-C11-O12 26°; C10-C11-N13-C14 -177°; C11-N13-C14-N15 -76°; hydrogen bond N13-H···O4 1.79 Å", "delta_e_kj_per_mol": 0.91}
{"conformer": "5", "shape": "C1-O2-C3-O4 4°; O2-C3-C5-C6 -54°; C9-C10-C11-O12 39°; C10-C11-N13-C14 -167°; C11-N13-C14-N15 -178°; hydrogen bond N13-H···O4 1.88 Å", "delta_e_kj_per_mol": 4.13}

C=C[C@H]1O[C@H](/C=N/O)C[C@H]2CSCCC[C@]3(S)NCCC[C@]213:

{"conformer": "1", "shape": "C1-C2-C3-O4 0°; O4-C5-C6-N7 -136°; C6-N7-O8-H29 178°; C15-C16-S17-H41 51°; C2 on C3 equatorial; C6 on C5 axial; C11 on C10 equatorial; C21 on C22 axial; C16 on C22 equatorial; C15 on C16 equatorial; S17 on C16 axial; C3 on C22 axial; C10 on C22 equatorial", "delta_e_kj_per_mol": 0.00}
{"conformer": "2", "shape": "C1-C2-C3-O4 0°; O4-C5-C6-N7 -137°; C6-N7-O8-H29 179°; C15-C16-S17-H41 -161°; C2 on C3 equatorial; C6 on C5 axial; C11 on C10 equatorial; C21 on C22 axial; C16 on C22 equatorial; C15 on C16 equatorial; S17 on C16 axial; C3 on C22 axial; C10 on C22 equatorial", "delta_e_kj_per_mol": 9.20}
{"conformer": "3", "shape": "C1-C2-C3-O4 0°; O4-C5-C6-N7 -135°; C6-N7-O8-H29 179°; C15-C16-S17-H41 -66°; C2 on C3 equatorial; C6 on C5 axial; C11 on C10 equatorial; C21 on C22 axial; C16 on C22 equatorial; C15 on C16 equatorial; S17 on C16 axial; C3 on C22 axial; C10 on C22 equatorial", "delta_e_kj_per_mol": 12.09}
{"conformer": "4", "shape": "C1-C2-C3-O4 107°; O4-C5-C6-N7 -132°; C6-N7-O8-H29 179°; C15-C16-S17-H41 -163°; C2 on C3 equatorial; C6 on C5 axial; C11 on C10 equatorial; C21 on C22 axial; C16 on C22 equatorial; C15 on C16 equatorial; S17 on C16 axial; C3 on C22 axial; C10 on C22 equatorial", "delta_e_kj_per_mol": 12.23}

C=C[C@H]1O[C@H](/C=N\O)C[C@H]2CSCCC[C@]3(S)NCCC[C@@]213:

{"conformer": "1", "shape": "C1-C2-C3-O4 8°; O4-C5-C6-N7 160°; C6-N7-O8-H29 -178°; C15-C16-S17-H41 -65°; C2 on C3 axial; C6 on C5 equatorial; C11 on C10 axial; C21 on C22 axial; C16 on C22 equatorial; C15 on C16 equatorial; S17 on C16 axial; C3 on C22 equatorial; C10 on C22 axial", "delta_e_kj_per_mol": 0.00}
{"conformer": "2", "shape": "C1-C2-C3-O4 9°; O4-C5-C6-N7 161°; C6-N7-O8-H29 -178°; C15-C16-S17-H41 174°; C2 on C3 axial; C6 on C5 equatorial; C11 on C10 axial; C21 on C22 axial; C16 on C22 equatorial; C15 on C16 equatorial; S17 on C16 axial; C3 on C22 equatorial; C10 on C22 axial", "delta_e_kj_per_mol": 6.80}
{"conformer": "3", "shape": "C1-C2-C3-O4 117°; O4-C5-C6-N7 167°; C6-N7-O8-H29 -178°; C15-C16-S17-H41 40°", "delta_e_kj_per_mol": 12.36}

CN(C)c1cccc(CC2CNCNC2)c1:

{"conformer": "1", "shape": "C1-N2-C4-C5 -165°; C7-C8-C9-C10 -107°; C8-C9-C10-C11 61°; C9 on C10 equatorial", "delta_e_kj_per_mol": 0.00}
{"conformer": "2", "shape": "C1-N2-C4-C5 -19°; C7-C8-C9-C10 104°; C8-C9-C10-C11 175°; C9 on C10 equatorial", "delta_e_kj_per_mol": 0.50}
{"conformer": "3", "shape": "C1-N2-C4-C5 -164°; C7-C8-C9-C10 -74°; C8-C9-C10-C11 175°; C9 on C10 equatorial", "delta_e_kj_per_mol": 0.55}
{"conformer": "4", "shape": "C1-N2-C4-C5 -160°; C7-C8-C9-C10 93°; C8-C9-C10-C11 -59°; C9 on C10 equatorial", "delta_e_kj_per_mol": 4.33}